**Geometry (computed, gas phase, Å, at the energy minimum)**

35
C15H16N2OS
C -2.236 3.166 -0.356
H -1.814 0.186 1.237
H -5.241 3.031 1.992
N -3.570 2.052 1.360
H 0.311 -2.905 -0.224
C -3.149 4.244 -0.359
H 0.645 2.015 -1.777
C -0.228 2.050 -1.147
C 2.591 -1.768 0.985
C -4.390 3.077 1.323
C 3.364 -3.032 1.333
C -0.487 0.972 -0.261
N 0.355 -0.148 -0.172
C 1.224 -2.941 -0.823
C 2.139 -1.761 -0.480
H 4.256 -3.119 0.709
C -1.091 3.113 -1.183
H 0.929 -2.867 -1.873
H 2.800 -4.371 -1.208
C 1.907 -4.280 -0.586
H -4.952 5.003 0.513
H 1.730 -1.692 1.653
S 2.364 -4.523 1.144
C -4.228 4.202 0.482
H 0.060 -0.841 0.494
H -2.983 5.083 -1.022
H 3.684 -3.017 2.373
H 3.223 -0.896 1.165
O 1.994 0.298 -1.703
C 1.506 -0.432 -0.861
H -0.895 3.937 -1.857
C -2.490 2.087 0.526
H 1.240 -5.103 -0.836
H 3.028 -1.821 -1.111
C -1.596 0.997 0.554
SMILES: O=C(Nc1ccc2cccnc2c1)C1CCSCC1

40
C17H18N2OS2
C -0.849 -2.068 -3.279
H 2.571 2.295 3.248
C -1.333 2.163 0.784
H -0.159 -6.630 -3.524
S -1.773 1.363 2.374
C -0.005 2.910 1.019
H -1.161 0.007 -2.868
C 1.219 2.015 0.824
C -0.281 -5.784 -1.536
C -0.293 -5.725 -2.949
H -0.975 2.618 4.266
C -0.982 -1.154 -1.055
H -0.135 -6.738 -1.044
H -0.872 -1.938 -4.353
C -0.527 2.280 3.336
C -1.245 1.244 -0.430
C 2.526 2.736 1.132
C -1.012 -0.979 -2.463
S 1.329 4.348 3.037
H -1.162 -0.320 0.821
N -1.150 -0.084 -0.162
C -0.793 -2.405 -0.514
H 3.554 3.680 2.791
C 2.618 3.162 2.588
C -0.478 -4.512 -3.555
H 1.137 1.124 1.454
H 0.320 1.636 3.564
H -0.925 4.192 2.468
H 0.054 3.741 0.314
C -0.624 -3.531 -1.345
H 2.620 3.617 0.494
H 1.235 1.667 -0.210
H -2.110 2.886 0.540
H -0.769 -2.558 0.557
C -0.651 -3.364 -2.751
O -1.226 1.745 -1.540
H -0.496 -4.418 -4.633
N -0.438 -4.745 -0.749
H 3.364 2.075 0.903
C -0.124 3.451 2.446
SMILES: O=C(Nc1ccc2cccnc2c1)[C@H]1SC[C@H]2SCCC[C@H]21

38
C15H18N4O
C -2.813 1.250 -0.097
C 2.561 -4.114 0.201
N -0.812 -0.185 -0.351
O -2.591 -1.425 -1.138
C -0.283 4.471 0.907
H 0.540 -2.342 0.739
C 2.962 -1.658 -0.073
C -1.106 3.366 0.564
H -1.005 -3.190 -1.323
C -3.336 2.483 0.197
H 4.486 -3.131 0.325
C -2.976 4.870 0.839
H 2.800 -1.456 0.989
H 2.955 -5.113 0.018
H 1.350 -4.120 -1.589
C -1.407 1.049 -0.071
H 2.401 -4.029 1.280
H 0.204 -0.211 -0.368
N -0.732 5.670 1.191
N 1.675 -1.499 -0.752
N -0.514 -2.344 -1.083
H 3.812 -3.203 -1.297
H 0.498 1.951 0.286
H 1.798 -1.588 -1.756
C -2.080 5.857 1.153
H -4.408 2.628 0.170
H -3.451 0.424 -0.360
H -4.038 5.078 0.824
C -2.502 3.574 0.532
C 1.227 -3.937 -0.517
C 0.710 -2.517 -0.332
H -2.418 6.856 1.391
H 3.639 -0.891 -0.447
C -1.412 -1.306 -0.863
C -0.575 2.097 0.259
H 0.793 4.332 0.939
H 0.489 -4.649 -0.141
C 3.559 -3.050 -0.244
SMILES: O=C(Nc1ccc2ccncc2c1)N[C@H]1CCCCN1

26
C11H8N6O
H 2.383 -1.089 0.009
N -2.711 -4.165 0.312
C 1.552 2.201 -0.164
C 2.354 1.034 -0.114
H -1.715 3.156 -0.145
C -1.421 -2.051 0.151
O -2.421 -1.356 0.136
N -1.194 -5.625 0.358
H -1.523 0.683 -0.013
C -0.634 3.242 -0.175
C -1.540 -3.528 0.243
H -3.641 -3.780 0.318
C 2.077 3.509 -0.252
C 1.769 -0.198 -0.030
C 1.217 4.574 -0.294
C 0.149 2.058 -0.126
H 3.431 1.126 -0.141
C -0.450 0.779 -0.041
N -0.576 -4.419 0.269
N -0.133 -1.647 0.092
N -0.138 4.454 -0.256
H 0.546 -2.394 0.123
N -2.478 -5.482 0.385
H 1.592 5.585 -0.362
H 3.147 3.665 -0.286
C 0.357 -0.333 0.006
SMILES: O=C(Nc1ccc2ccncc2c1)c1nnn[nH]1

29
C13H10N4O2
H -1.068 2.423 5.770
C 0.181 0.760 0.132
C -0.536 2.824 3.728
N 0.409 0.000 -1.020
C 0.059 2.874 1.299
C 0.288 2.180 0.142
H 0.547 2.689 -0.770
H 0.308 -5.045 -2.123
O -0.809 -2.241 -3.381
C 0.676 0.446 -2.287
H -0.242 -0.992 1.306
C 0.159 -4.041 -2.476
N 0.851 -0.581 -3.212
N -0.709 0.062 3.586
O 0.791 1.605 -2.623
C -0.857 2.020 4.791
H 0.351 -0.998 -0.903
H -1.913 -3.986 -3.304
C 1.096 -2.959 -2.455
C -0.282 2.203 2.497
H 0.140 3.953 1.304
H -0.482 3.899 3.833
N -0.940 0.665 4.715
C -0.150 0.086 1.283
C 0.462 -1.896 -3.013
H 2.107 -2.960 -2.089
C -0.964 -3.551 -3.055
C -0.384 0.795 2.480
H 0.909 -0.233 -4.155
SMILES: O=C(Nc1ccc2ccnnc2c1)Nc1ccco1

36
C13H14FN5O3
H 0.958 1.422 4.132
N -1.671 -0.209 -3.468
N -0.094 0.348 1.070
H -4.207 -2.840 -2.357
F 3.591 1.864 4.377
H 2.366 -0.916 3.120
H 2.276 -0.311 4.788
C 1.609 1.615 2.212
H -2.723 -1.210 -6.210
H 4.487 0.336 3.401
C -2.656 -1.483 -1.679
H -0.220 0.076 2.039
C 3.156 1.465 2.091
O -1.423 0.279 -5.992
H 3.642 2.432 1.957
N -3.448 -1.774 -3.924
H 3.187 0.846 0.269
H -0.139 0.826 -1.605
C 2.330 -0.022 3.742
O 3.552 0.540 1.107
C 0.936 1.210 0.907
C -1.727 -0.529 -2.143
H -1.885 -1.414 1.624
C -0.917 -0.226 0.097
C -3.491 -2.081 -2.655
C 3.528 0.846 3.428
C -2.707 -1.799 -0.306
H -3.422 -2.529 0.048
C -2.526 -0.822 -4.252
H 1.351 2.662 2.370
N -2.548 -0.449 -5.571
H -0.970 0.461 -5.148
C -1.855 -1.181 0.568
O 1.335 1.659 -0.158
N 1.172 0.804 3.362
C -0.847 0.101 -1.241
SMILES: O=C(Nc1ccc2cnc(NO)nc2c1)[C@H]1NC[C@H](F)[C@H]1O